## Geometry (calculated, gas phase, Å, at the energy minimum)

39
C14H24S
H -0.5711 2.2467 1.8586
C -2.1085 1.0298 1.0309
C 1.7636 1.2302 0.8467
C -0.6536 2.6526 -0.2015
C -2.3625 0.0762 -0.1240
H 1.2198 -4.3018 -1.1745
C 0.3690 0.5925 0.8615
H 2.3367 -2.3760 -2.0163
C -0.7854 -3.5766 -1.1112
H 2.1929 -0.9479 -0.2937
H -0.6783 2.2507 -1.2086
C 1.2355 -1.4470 -0.4124
C -0.5853 3.9751 -0.0492
H -1.3557 -4.4447 -1.4391
H -3.3331 -0.4074 -0.0112
C 0.6086 -3.5847 -1.7295
C 1.2930 -2.2226 -1.7370
H -0.5599 4.4267 0.9349
H 0.1588 0.1912 -1.2522
C 2.0053 2.2219 1.9795
H 0.2869 0.0036 1.7862
C -1.2765 -0.9927 -0.1926
H -0.5573 4.6405 -0.9004
H -0.7341 -3.6230 -0.0227
C -0.7260 1.6778 0.9395
H -2.8775 1.8031 1.0624
H 1.1499 -2.1361 0.4356
H 0.8512 -1.6074 -2.5218
H 1.4240 3.1334 1.8576
S -1.7811 -2.1271 -1.5223
H 1.7466 1.7806 2.9437
H 1.9216 1.7267 -0.1152
H 2.5203 0.4520 0.9248
H 3.0564 2.5056 2.0164
H -2.1694 0.4729 1.9705
C 0.1296 -0.3846 -0.3197
H 0.5473 -3.9517 -2.7554
H -1.3109 -1.5810 0.7321
H -2.3906 0.6227 -1.0705

Structure: C=C[C@H]1CC[C@H]2SCCCC[C@@H]2[C@H]1CC

16
C7H5NO2S
H 3.5060 0.6638 -0.5738
C 1.3082 0.7231 -0.8301
C 2.5317 0.3425 -0.2425
C 0.2283 0.1603 -0.1979
O -2.0114 -0.3049 0.2253
C -3.4019 -0.1362 -0.0834
H -3.6062 -0.4904 -1.0899
C 3.3561 -1.0771 1.6429
O -1.5306 1.0710 -1.4923
S 0.6869 -0.8376 1.1156
C 2.3453 -0.5051 0.8257
C -1.1797 0.3726 -0.5763
H -3.9340 -0.7288 0.6504
N 4.1776 -1.5456 2.3127
H 1.1998 1.3801 -1.6783
H -3.6759 0.9123 -0.0081

Structure: COC(=O)c1ccc(C#N)s1